Computed electron affinities of radicals (gas phase, 298.15 K, ±0.02 eV):

radical: anion; electron affinity (eV)
Cc1ncc(C[O])s1: Cc1ncc(C[O-])s1; 2.393
N#CC([NH])(CO)CCF: N#CC([NH-])(CO)CCF; 2.409
N#CC(N)(C[O])CCF: N#CC(N)(C[O-])CCF; 2.965